Bond dissociation enthalpy by substituent, computed (gas phase, 298.15 K, machine-learned potential, ±2 kJ/mol)

substituent: molecule, product, bond dissociation enthalpy (kJ/mol)
- tert-butyl: CCCC(=O)c1cccc(C(C)(C)C)c1, CCCC(=O)c1[c]c(C(C)(C)C)ccc1 + [H], 461.8
- phenyl: CCCC(=O)c1cccc(-c2ccccc2)c1, CCCC(=O)c1[c]c(-c2ccccc2)ccc1 + [H], 466.6
- methyl: CCCC(=O)c1cccc(C)c1, CCCC(=O)c1[c]c(C)ccc1 + [H], 467.2
- aminomethyl: CCCC(=O)c1cccc(CN)c1, CCCC(=O)c1[c]c(CN)ccc1 + [H], 467.7
- cyclopropyl: CCCC(=O)c1cccc(C2CC2)c1, CCCC(=O)c1[c]c(C2CC2)ccc1 + [H], 468.5
- acetoxy: CCCC(=O)c1cccc(OC(C)=O)c1, CCCC(=O)c1[c]c(OC(C)=O)ccc1 + [H], 469.4
- amino: CCCC(=O)c1cccc(N)c1, CCCC(=O)c1[c]c(N)ccc1 + [H], 472.0
- nitro: CCCC(=O)c1cccc([N+](=O)[O-])c1, CCCC(=O)c1[c]c([N+](=O)[O-])ccc1 + [H], 479.2

- tert-butyl: COC(=O)CC(=C=O)C(C)(C)C, COC(=O)[CH]C(=C=O)C(C)(C)C + [H], 325.7
- dimethylphosphino: COC(=O)CC(=C=O)P(C)C, COC(=O)[CH]C(=C=O)P(C)C + [H], 332.6
- fluoro: COC(=O)CC(F)=C=O, COC(=O)[CH]C(F)=C=O + [H], 333.2
- H: COC(=O)CC=C=O, COC(=O)[CH]C=C=O + [H], 338.3
- phenyl: COC(=O)CC(=C=O)c1ccccc1, COC(=O)[CH]C(=C=O)c1ccccc1 + [H], 341.0
- cyclopropyl: COC(=O)CC(=C=O)C1CC1, COC(=O)[CH]C(=C=O)C1CC1 + [H], 347.0

- amino: CC(C)CNC(=O)NCN, [CH2]C(C)C + [NH]C(=O)NCN, 379.3
- hydroxymethyl: CC(C)CNC(=O)NCCO, [CH2]C(C)C + [NH]C(=O)NCCO, 381.6
- benzyl: CC(C)CNC(=O)NCCc1ccccc1, [CH2]C(C)C + [NH]C(=O)NCCc1ccccc1, 384.5
- carboxy: CC(C)CNC(=O)NCC(=O)O, [CH2]C(C)C + [NH]C(=O)NCC(=O)O, 385.4
- methoxy: COCNC(=O)NCC(C)C, COCNC([NH])=O + [CH2]C(C)C, 386.9
- acetoxy: CC(=O)OCNC(=O)NCC(C)C, CC(=O)OCNC([NH])=O + [CH2]C(C)C, 388.8
- bromo: CC(C)CNC(=O)NCBr, [CH2]C(C)C + [NH]C(=O)NCBr, 391.9
- nitro: CC(C)CNC(=O)NC[N+](=O)[O-], [CH2]C(C)C + [NH]C(=O)NC[N+](=O)[O-], 395.5